Reaction energies (calculated, gas phase, 298.15 K, ±2 kJ/mol)

reaction,heat of reaction (kJ/mol),Gibbs energy of reaction (kJ/mol),log10 K
C#CCC=CCCl + O (water) ⇌ C#CCC(O)CCCl,-56.1,-7.8,1.4
C#CCC=CCCl + O (water) ⇌ C#CCC=CCO + Cl (hydrogen chloride),24.9,27.1,-4.7